Distorted molecules: calculated positions (Å) and forces (eV/Å, ±0.009); atoms in the order of the SMILES, hydrogens last

# C#CC/C=C\[C@@H](C=O)[N+](=O)[O-]

Energy above the relaxed shape: 1.100 eV

18
positions, forces
C -0.019 3.025 -2.578 0.968 -1.728 1.568
C 0.448 2.189 -1.832 -0.492 -0.478 -0.275
C 0.917 1.100 -0.901 -0.611 3.584 -0.126
C 0.124 1.171 0.354 1.659 1.172 -1.527
C -0.394 0.207 1.004 -1.702 -5.552 0.805
C -0.393 -1.329 0.470 -3.540 3.829 -0.220
C 0.788 -1.943 0.859 4.818 -2.757 1.757
O 1.793 -1.978 0.169 -0.517 0.444 -0.463
N -1.629 -2.039 1.000 3.661 1.308 3.412
O -2.352 -2.463 0.185 -2.622 -1.305 -1.497
O -1.644 -2.163 2.256 -0.686 0.050 -1.958
H -0.457 3.695 -3.219 -0.570 1.136 -0.983
H 0.937 0.179 -1.355 0.002 -2.077 -1.071
H 1.919 1.416 -0.687 0.799 -0.297 0.382
H 0.112 2.104 0.813 -0.178 1.646 0.579
H -0.906 0.190 1.938 -0.130 0.739 0.617
H -0.528 -1.300 -0.585 0.066 -0.176 -0.811
H 0.926 -2.437 1.851 -0.925 0.460 -0.190

# O=C(O)c1cccc(/C=C\C(F)F)c1

Energy above the relaxed shape: 0.249 eV

22
positions, forces
O 1.812 3.438 -0.554 -0.698 1.129 -0.985
C 2.103 2.584 0.213 1.769 -0.742 1.066
O 3.275 2.621 0.915 -0.114 0.298 -0.028
C 1.344 1.358 0.487 -2.248 0.703 -1.535
C 1.705 0.401 1.387 2.131 -0.164 1.571
C 0.903 -0.693 1.613 -0.362 -0.934 0.249
C -0.276 -0.865 0.901 -0.634 -0.646 0.203
C -0.668 0.078 -0.056 0.485 0.858 0.345
C -1.905 -0.059 -0.808 0.362 0.151 -0.024
C -2.396 -1.175 -1.315 -1.140 -0.896 -0.806
C -1.760 -2.520 -1.219 -0.963 0.079 -1.119
F -2.305 -3.251 -0.225 -0.069 -0.234 0.382
F -2.020 -3.210 -2.387 0.119 0.271 0.432
C 0.111 1.238 -0.231 1.221 -1.501 1.158
H 3.715 3.461 0.692 -0.307 -0.405 0.000
H 2.660 0.503 1.975 -1.190 -0.025 -0.804
H 1.201 -1.433 2.353 -0.112 0.188 -0.170
H -0.961 -1.717 1.111 0.776 0.726 -0.106
H -2.428 0.842 -1.018 -0.342 0.655 -0.106
H -3.332 -1.152 -1.906 0.659 -0.048 0.489
H -0.705 -2.482 -1.106 0.918 -0.085 0.227
H -0.143 1.975 -0.948 -0.263 0.621 -0.438